Computed bond dissociation enthalpies (gas phase, 298.15 K, ±0.5 kcal/mol)

C=CCc1cc(CC#N)[nH]n1:

bond: radicals formed | bond dissociation enthalpy (kcal/mol)
C-H: C=CCc1cc([CH]C#N)[nH]n1 + [H] (hydrogen atom) | 81.2
C-H: C=C[CH]c1cc(CC#N)[nH]n1 + [H] (hydrogen atom) | 81.8
C-C: [CH]=C (vinyl radical) + [CH2]c1cc(CC#N)[nH]n1 | 90.9
C-C: [CH2]C=C (allyl radical) + N#CCc1c[c]n[nH]1 | 94.7
C-C: C=CCc1c[c][nH]n1 + [CH2]C#N | 101.6
N-H: C=CCC1=N[N]C(CC#N)=C1 + [H] (hydrogen atom) | 103.6
C-C: [CH2]c1cc(CC=C)n[nH]1 + [C]#N | 106.4
C-H: C=[C]Cc1cc(CC#N)[nH]n1 + [H] (hydrogen atom) | 108.5
C-H: [CH]=CCc1cc(CC#N)[nH]n1 + [H] (hydrogen atom) | 111.3
C-H: C=CCc1[c]c(CC#N)[nH]n1 + [H] (hydrogen atom) | 120.8

FC(F)C1NC1OC(F)(F)F:

C-O: [O]C1NC1C(F)F + F[C](F)F | 91.4
C-C: F[CH]F + FC(F)(F)OC1[CH]N1 | 99.2
N-H: FC(F)C1[N]C1OC(F)(F)F + [H] (hydrogen atom) | 100.7
C-H: F[C](F)C1NC1OC(F)(F)F + [H] (hydrogen atom) | 100.8
C-O: FC(F)C1[CH]N1 + [O]C(F)(F)F | 103.5
C-H: FC(F)C1N[C]1OC(F)(F)F + [H] (hydrogen atom) | 105.0
C-H: FC(F)[C]1NC1OC(F)(F)F + [H] (hydrogen atom) | 105.4
C-F: [F] (fluorine atom) + F[CH]C1NC1OC(F)(F)F | 117.5
C-F: F[C](F)OC1NC1C(F)F + [F] (fluorine atom) | 127.8

COC(=O)c1oc(N)cc1SC:

C-S: COC(=O)c1oc(N)cc1[S] + [CH3] (methyl radical) | 68.2
N-H: COC(=O)c1oc([NH])cc1SC + [H] (hydrogen atom) | 81.5
C-O: [CH3] (methyl radical) + CSc1cc(N)oc1C([O])=O | 87.6
C-S: COC(=O)c1[c]cc(N)o1 + C[S] | 93.5
C-H: [CH2]Sc1cc(N)oc1C(=O)OC + [H] (hydrogen atom) | 94.6
C-O: C[O] (methoxy radical) + CSc1cc(N)oc1[C]=O | 98.1
C-H: [CH2]OC(=O)c1oc(N)cc1SC + [H] (hydrogen atom) | 98.8
C-C: CO[C]=O + CSc1[c]oc(N)c1 | 112.5
C-N: COC(=O)c1o[c]cc1SC + [NH2] (amino radical) | 112.9
C-H: COC(=O)c1oc(N)[c]c1SC + [H] (hydrogen atom) | 120.7

O=Cc1nn[nH]c1Cl:

C-H: O=[C]c1nn[nH]c1Cl + [H] (hydrogen atom) | 92.5
C-Cl: O=Cc1[c][nH]nn1 + [Cl] (chlorine atom) | 100.7
N-H: O=CC1=C(Cl)[N]N=N1 + [H] (hydrogen atom) | 105.2
C-C: [CH]=O (formyl radical) + Clc1[c]nn[nH]1 | 105.7